Proton affinities, computed (isolated molecules, 298.15 K, ±0.5 kcal/mol)

**CONC(N)=O**

ion formed: atom | proton affinity (kcal/mol)
CONC(N)=[OH+]: O | 209.2

**COc1ccc(NC(=O)Nc2ccccc2)cc1**

COc1ccc(NC(=[OH+])Nc2ccccc2)cc1: O | 225.2
C[OH+]c1ccc(NC(=O)Nc2ccccc2)cc1: O | 193.1

**CP(C)NC(=O)NCO**

C[PH+](C)NC(=O)NCO: P | 228.0
CP(C)NC(=[OH+])NCO: O | 219.6

**CP(C)NC(=O)NN**

C[PH+](C)NC(=O)NN: P | 231.8
CP(C)NC(=[OH+])NN: O | 223.9
CP(C)NC(=O)N[NH3+]: N | 214.7